# Enthalpies of isomers, computed (gas phase, 298.15 K)

## C9H12O2 (±0.2 kcal/mol)

{"isomer": "CC(=O)/C=C\\C=C\\CC(C)=O", "delta_h_relative_to_the_lowest_isomer_listed_kcal_per_mol": 1.8}
{"isomer": "CC(=O)/C=C/C=C/CC(C)=O", "delta_h_relative_to_the_lowest_isomer_listed_kcal_per_mol": 0.0}
{"isomer": "CC(=O)/C=C/C=C\\CC(C)=O", "delta_h_relative_to_the_lowest_isomer_listed_kcal_per_mol": 1.0}
{"isomer": "CC(=O)/C=C\\C=C/CC(C)=O", "delta_h_relative_to_the_lowest_isomer_listed_kcal_per_mol": 3.7}

## C5H7F3O3Si (±0.5 kcal/mol)

{"isomer": "O=C(/C=C/[C@H](O)[SiH3])OC(F)(F)F", "delta_h_relative_to_the_lowest_isomer_listed_kcal_per_mol": 0.0}
{"isomer": "O=C([SiH3])/C=C/[C@H](O)OC(F)(F)F", "delta_h_relative_to_the_lowest_isomer_listed_kcal_per_mol": 12.3}

## C11H16N4O2S (±0.3 kcal/mol)

{"isomer": "NS(=O)(=O)[C@H]1c2nccnc2CC[C@@H]2CCN[C@@H]21", "delta_h_relative_to_the_lowest_isomer_listed_kcal_per_mol": 2.7}
{"isomer": "NS(=O)(=O)[C@H]1c2nccnc2CC[C@H]2CCN[C@@H]21", "delta_h_relative_to_the_lowest_isomer_listed_kcal_per_mol": 0.0}
{"isomer": "NS(=O)(=O)[C@H]1c2nccnc2CC[C@H]2CCN[C@H]21", "delta_h_relative_to_the_lowest_isomer_listed_kcal_per_mol": 1.8}
{"isomer": "NS(=O)(=O)[C@H]1c2nccnc2CC[C@@H]2CCN[C@H]21", "delta_h_relative_to_the_lowest_isomer_listed_kcal_per_mol": 1.9}

## C6H10S (±0.17 kcal/mol)

{"isomer": "C=CC[C@H]1C[C@H]1S", "delta_h_relative_to_the_lowest_isomer_listed_kcal_per_mol": 0.1}
{"isomer": "C=CC[C@H]1C[C@@H]1S", "delta_h_relative_to_the_lowest_isomer_listed_kcal_per_mol": 0.0}

## C8H11ClO (±0.2 kcal/mol)

{"isomer": "C=C(C)CC(=O)/C=C/CCl", "delta_h_relative_to_the_lowest_isomer_listed_kcal_per_mol": 0.0}
{"isomer": "C=C(C)CC(=O)/C=C\\CCl", "delta_h_relative_to_the_lowest_isomer_listed_kcal_per_mol": 1.2}

## C17H22N4 (±0.9 kcal/mol)

{"isomer": "c1cc(N[C@@H]2CC[C@H]3NCN[C@H]3CC2)c2cccnc2c1", "delta_h_relative_to_the_lowest_isomer_listed_kcal_per_mol": 5.8}
{"isomer": "c1cnc2nnc(NC[C@]34CCCC[C@H]3CCC4)cc2c1", "delta_h_relative_to_the_lowest_isomer_listed_kcal_per_mol": 16.2}
{"isomer": "c1ccc(CC[C@H]2CC[C@H](CCc3ncncn3)N2)cc1", "delta_h_relative_to_the_lowest_isomer_listed_kcal_per_mol": 0.0}

## C16H21FN4O3 (±0.3 kcal/mol)

{"isomer": "CN(C)[C@H]1C[C@]2(CC(=O)c3cccc(F)c3[N+](=O)[O-])CNC[C@@H]2N1", "delta_h_relative_to_the_lowest_isomer_listed_kcal_per_mol": 0.8}
{"isomer": "CN(C)[C@H]1C[C@@]2(CC(=O)c3cccc(F)c3[N+](=O)[O-])CNC[C@H]2N1", "delta_h_relative_to_the_lowest_isomer_listed_kcal_per_mol": 0.0}
{"isomer": "CN(C)[C@H]1C[C@]2(CC(=O)c3cccc(F)c3[N+](=O)[O-])CNC[C@H]2N1", "delta_h_relative_to_the_lowest_isomer_listed_kcal_per_mol": 11.4}

## C11H21NO (±0.2 kcal/mol)

{"isomer": "CC(C)(C)[C@H]1C(=O)N[C@H]1C(C)(C)C", "delta_h_relative_to_the_lowest_isomer_listed_kcal_per_mol": 10.8}
{"isomer": "CC(C)(C)[C@H]1NC(=O)[C@@H]1C(C)(C)C", "delta_h_relative_to_the_lowest_isomer_listed_kcal_per_mol": 0.0}